## Computed conformers (gas phase, atoms numbered as in the SMILES, hydrogens last, machine-learned potential, ±0.1 kcal/mol)

### CO[C@@]1(CCO)[C@@H]2C[C@H](NO)CC[C@@](NO)(P(C)C)[C@H]21

conformer: shape | energy above the lowest (kcal/mol)
1: C1-O2-C3-C4 -78°; O2-C3-C4-C5 -63°; C3-C4-C5-O6 -73°; C4-C5-O6-H28 69°; C8-C9-N10-O11 -58°; hydrogen bond O6-H···O16 1.93 Å | 0.00
2: C1-O2-C3-C4 -100°; O2-C3-C4-C5 64°; C3-C4-C5-O6 176°; C4-C5-O6-H28 175°; C8-C9-N10-O11 159° | 4.05
3: C1-O2-C3-C4 -78°; O2-C3-C4-C5 -62°; C3-C4-C5-O6 68°; C4-C5-O6-H28 -50°; C8-C9-N10-O11 -178°; hydrogen bond O6-H···O2 2.05 Å | 4.06
4: C1-O2-C3-C4 -101°; O2-C3-C4-C5 58°; C3-C4-C5-O6 63°; C4-C5-O6-H28 175°; C8-C9-N10-O11 -73° | 5.29
5: C1-O2-C3-C4 61°; O2-C3-C4-C5 56°; C3-C4-C5-O6 70°; C4-C5-O6-H28 -172°; C8-C9-N10-O11 53° | 5.82

### CO[C@@]1(CCO)[C@@H]2C[C@H](NO)CC[C@](NO)(P(C)C)[C@H]21

1: C1-O2-C3-C4 -68°; O2-C3-C4-C5 -62°; C3-C4-C5-O6 63°; C4-C5-O6-H28 -52°; C8-C9-N10-O11 -56°; hydrogen bond O6-H···O2 2.09 Å; hydrogen bond O16-H···O2 1.93 Å | 0.00
2: C1-O2-C3-C4 -105°; O2-C3-C4-C5 65°; C3-C4-C5-O6 -179°; C4-C5-O6-H28 -63°; C8-C9-N10-O11 175°; hydrogen bond O16-H···O2 1.84 Å | 0.84
3: C1-O2-C3-C4 -74°; O2-C3-C4-C5 -61°; C3-C4-C5-O6 -66°; C4-C5-O6-H28 83°; C8-C9-N10-O11 -177°; hydrogen bond O16-H···O2 1.79 Å | 1.94
4: C1-O2-C3-C4 59°; O2-C3-C4-C5 65°; C3-C4-C5-O6 -64°; C4-C5-O6-H28 53°; C8-C9-N10-O11 70°; hydrogen bond O6-H···O2 2.09 Å | 3.06
5: C1-O2-C3-C4 -71°; O2-C3-C4-C5 -45°; C3-C4-C5-O6 -52°; C4-C5-O6-H28 66°; C8-C9-N10-O11 51°; hydrogen bond O6-H···O16 2.22 Å | 3.18

### CO[C@@]1(CCO)[C@H]2C[C@@H](NO)CC[C@@](NO)(P(C)C)[C@@H]21

1: C1-O2-C3-C4 -68°; O2-C3-C4-C5 -46°; C3-C4-C5-O6 -69°; C4-C5-O6-H28 174°; C8-C9-N10-O11 -159°; hydrogen bond O16-H···O6 1.82 Å | 0.00
2: C1-O2-C3-C4 -67°; O2-C3-C4-C5 -54°; C3-C4-C5-O6 -178°; C4-C5-O6-H28 -174°; C8-C9-N10-O11 -159° | 2.46
3: C1-O2-C3-C4 -70°; O2-C3-C4-C5 -62°; C3-C4-C5-O6 64°; C4-C5-O6-H28 -50°; C8-C9-N10-O11 -174°; hydrogen bond O6-H···O2 2.05 Å | 2.81
4: C1-O2-C3-C4 73°; O2-C3-C4-C5 57°; C3-C4-C5-O6 -68°; C4-C5-O6-H28 56°; C8-C9-N10-O11 -165°; hydrogen bond O6-H···O2 2.06 Å | 3.28
5: C1-O2-C3-C4 76°; O2-C3-C4-C5 54°; C3-C4-C5-O6 68°; C4-C5-O6-H28 -171°; C8-C9-N10-O11 -166° | 4.82

### CS(=O)(=O)[C@@H](O[C@@H]1CCC[C@@H]2CCCC[C@@H]21)C(F)(F)c1nnc[nH]1

1: C1-S2-C5-O6 -56°; S2-C5-O6-C7 -94°; C5-O6-C7-C8 -81°; S2-C5-C17-F18 -62°; C5-C17-C20-N21 -68°; O6 on C7 equatorial; C12 on C11 equatorial; C15 on C16 axial; C10 on C11 axial; C7 on C16 equatorial | 0.00
2: C1-S2-C5-O6 133°; S2-C5-O6-C7 -88°; C5-O6-C7-C8 -82°; S2-C5-C17-F18 176°; C5-C17-C20-N21 45°; O6 on C7 equatorial; C12 on C11 equatorial; C15 on C16 axial; C10 on C11 axial; C7 on C16 equatorial | 0.73
3: C1-S2-C5-O6 52°; S2-C5-O6-C7 -133°; C5-O6-C7-C8 -123°; S2-C5-C17-F18 -70°; C5-C17-C20-N21 -38°; O6 on C7 equatorial; C12 on C11 equatorial; C15 on C16 axial; C10 on C11 axial; C7 on C16 equatorial | 4.03
4: C1-S2-C5-O6 164°; S2-C5-O6-C7 -98°; C5-O6-C7-C8 -81°; S2-C5-C17-F18 155°; C5-C17-C20-N21 -124°; hydrogen bond N24-H···O4 1.90 Å | 5.11
5: C1-S2-C5-O6 -42°; S2-C5-O6-C7 -103°; C5-O6-C7-C8 -76°; S2-C5-C17-F18 -52°; C5-C17-C20-N21 53° | 5.53

### CS(=O)(=O)[C@@H](O[C@H]1CCC[C@@H]2CCCC[C@@H]21)C(F)(F)c1nnc[nH]1

1: C1-S2-C5-O6 -45°; S2-C5-O6-C7 -119°; C5-O6-C7-C8 71°; S2-C5-C17-F18 -58°; C5-C17-C20-N21 -47° | 0.00
2: C1-S2-C5-O6 -37°; S2-C5-O6-C7 -128°; C5-O6-C7-C8 79°; S2-C5-C17-F18 -169°; C5-C17-C20-N21 54° | 1.37
3: C1-S2-C5-O6 133°; S2-C5-O6-C7 -83°; C5-O6-C7-C8 139°; S2-C5-C17-F18 -68°; C5-C17-C20-N21 45° | 2.39
4: C1-S2-C5-O6 37°; S2-C5-O6-C7 -130°; C5-O6-C7-C8 78°; S2-C5-C17-F18 47°; C5-C17-C20-N21 -34° | 3.06
5: C1-S2-C5-O6 132°; S2-C5-O6-C7 -89°; C5-O6-C7-C8 155°; S2-C5-C17-F18 -68°; C5-C17-C20-N21 45° | 3.22

### CO[C@@H]1N[C@@H]1c1ccc(Cl)cc1

1: C1-O2-C3-N4 158°; N4-C5-C6-C7 -25° | 0.00
2: C1-O2-C3-N4 -84°; N4-C5-C6-C7 147° | 1.11
3: C1-O2-C3-N4 -85°; N4-C5-C6-C7 54° | 1.46